# Bonds broken and formed, calculated (isolated molecules, 298.15 K, bond dissociation enthalpies in kJ/mol, from a machine-learned potential, ±2 kJ/mol)

ClCc1cnns1 + O (water) -> Oc1cnns1 + CCl (chloromethane)
Broken: C-C in ClCc1cnns1 437.7, O-H in O (water) 496.4
Formed: C-O in Oc1cnns1 463.5, C-H in CCl (chloromethane) 414.8
ΔH = 934.1 - 878.3 = 55.8 kJ/mol

CN(C)CNc1cccc(N(C)C)c1 + S (hydrogen sulfide) -> CN(C)c1cccc(S)c1 + CN(C)CN
Broken: C-N in CN(C)CNc1cccc(N(C)C)c1 419.6, S-H in S (hydrogen sulfide) 380.5
Formed: C-S in CN(C)c1cccc(S)c1 366.7, N-H in CN(C)CN 420.6
ΔH = 800.1 - 787.3 = 12.8 kJ/mol

CC(C)C1=CC2CCC1C2 + Cl (hydrogen chloride) -> CC(C)Cl + C1=CC2CCC1C2
Broken: C-C in CC(C)C1=CC2CCC1C2 434.4, Cl-H in Cl (hydrogen chloride) 431.1
Formed: C-Cl in CC(C)Cl 356.8, C-H in C1=CC2CCC1C2 476.3
ΔH = 865.5 - 833.1 = 32.4 kJ/mol

NCNc1cccc(CN)c1 + OO (hydrogen peroxide) -> NCc1cccc(O)c1 + NCNO
Broken: C-N in NCNc1cccc(CN)c1 420.4, O-O in OO (hydrogen peroxide) 209.5
Formed: C-O in NCc1cccc(O)c1 467.6, N-O in NCNO 266.2
ΔH = 629.9 - 733.8 = -103.9 kJ/mol

NCCCCl + S (hydrogen sulfide) -> SCCCl + CN (methylamine)
Broken: C-C in NCCCCl 345.5, S-H in S (hydrogen sulfide) 380.5
Formed: C-S in SCCCl 311.2, C-H in CN (methylamine) 387.8
ΔH = 726.0 - 699.0 = 27.0 kJ/mol